## Computed tautomers (isolated molecules, 298.15 K, from a machine-learned potential, ±0.03 eV)

{"tautomer_a": "O=C(O)C(=O)Cc1ccc([N+](=O)[O-])cc1", "tautomer_b": "O=C(O)C(O)=Cc1ccc([N+](=O)[O-])cc1", "delta_h_a_to_b_ev": -0.049, "delta_g_a_to_b_ev": -0.032}